Calculated binding of pairs of molecules (gas phase, best geometry found, against the relaxed molecules far apart, ±0.004 eV):

pair	binding energy (eV)
1-butene, C=CCC with aniline, Nc1ccccc1	0.160
Brc1ccno1 with methanol, CO	0.181
C#CC=O with dimethylamine, CNC	0.244
S[C@@H]1CSCS1 with uracil, O=c1cc[nH]c(=O)[nH]1	0.377
C=CC[C@@H](O)S with ammonia, N	0.300
CCS with methanethiol, CS	0.134
CC(=N)OC[SiH3] with ammonia, N	0.189
C[Si](C)(C)CS with pyridine, c1ccncc1	0.202
C=C(C)C#CC with methyl formate, COC=O	0.167
NCCO[SiH2][SiH3] with ethylene oxide, C1CO1	0.253
CP(C)CBr with hydrogen cyanide, C#N	0.158
CSN1CC1 with OC=O	0.562